Reaction energies, computed (gas phase, 298.15 K, ±0.7 kcal/mol)

| reaction | type | reaction enthalpy (kcal/mol) |
| --- | --- | --- |
| CC(C)CC(=O)CN(C)C + C#N -> CC(C)CC(O)(C#N)CN(C)C | addition of hydrogen cyanide to the carbonyl group | -11.9 |
| CC(C)CC(=O)CN(C)C + C -> CC(=O)CN(C)C + CC(C)C | exchange of groups with methane | 2.7 |
| C=Cc1cc(F)no1 + [H][H] -> CCc1cc(F)no1 | hydrogenation of the C=C bond | -29.0 |
| C=Cc1cc(F)no1 + O[N+](=O)[O-] -> C=Cc1onc(F)c1[N+](=O)[O-] + O | nitration of the aromatic ring with nitric acid | -20.8 |
| CSC1CCN(C(C)(C)C)C1 + ClCl -> CSC1CN(C(C)(C)C)CC1Cl + Cl | chlorination of a saturated carbon | -30.1 |
| CSC1CCN(C(C)(C)C)C1 + OO -> CS(=O)C1CCN(C(C)(C)C)C1 + O | oxidation of the sulfur atom with hydrogen peroxide | -53.6 |
| CC(=O)NCC(F)OC(C)=O + O -> CC(=O)NCC(O)F + CC(=O)O | hydrolysis of the C(=O)-O bond | -2.9 |
| CC(=O)NCC(F)OC(C)=O + C -> CC + CC(=O)NCC(F)OC=O | exchange of groups with methane | 12.5 |
| CC(C)c1cccc2cc(N)[nH]c12 + ClCl -> CC(C)(Cl)c1cccc2cc(N)[nH]c12 + Cl | chlorination of a saturated carbon | -33.8 |
| CC(C)c1cccc2cc(N)[nH]c12 + C -> CCC + Cc1cccc2cc(N)[nH]c12 | exchange of groups with methane | 2.8 |